Bond lengths and angles, calculated (isolated molecules, atoms numbered as in the SMILES, hydrogens last)

**N#CCCC[C@@H](Cl)Cc1ccccc1**

| bond | length (Å) |
| --- | --- |
| N1#C2 | 1.156 |
| C2-C3 | 1.464 |
| C3-C4 | 1.532 |
| C4-C5 | 1.524 |
| C5-C6 | 1.518 |
| C6-Cl7 | 1.804 |
| C6-C8 | 1.526 |
| C8-C9 | 1.506 |
| C9:C10 | 1.395 |
| C10:C11 | 1.389 |
| C11:C12 | 1.391 |
| C12:C13 | 1.390 |
| C13:C14 | 1.391 |
| C14:C9 | 1.393 |

| angle | value (degrees) |
| --- | --- |
| N1-C2-C3 | 178.1 |
| C2-C3-C4 | 112.2 |
| C3-C4-C5 | 113.9 |
| C4-C5-C6 | 115.2 |
| C5-C6-Cl7 | 110.1 |
| C5-C6-C8 | 113.1 |
| Cl7-C6-C8 | 108.6 |
| C6-C8-C9 | 111.3 |
| C8-C9-C10 | 120.2 |
| C8-C9-C14 | 121.0 |
| C10-C9-C14 | 118.7 |
| C9-C10-C11 | 120.7 |
| C10-C11-C12 | 120.1 |
| C11-C12-C13 | 119.7 |

**CN(C)[C@@H]1CCCC1=O**

| bond | length (Å) |
| --- | --- |
| C1-N2 | 1.455 |
| N2-C3 | 1.457 |
| N2-C4 | 1.449 |
| C4-C5 | 1.529 |
| C5-C6 | 1.532 |
| C6-C7 | 1.530 |
| C7-C8 | 1.518 |
| C8=O9 | 1.208 |
| C8-C4 | 1.539 |

| angle | value (degrees) |
| --- | --- |
| C1-N2-C3 | 110.4 |
| C1-N2-C4 | 113.6 |
| C3-N2-C4 | 112.7 |
| N2-C4-C5 | 115.6 |
| N2-C4-C8 | 117.1 |
| C5-C4-C8 | 103.3 |
| C4-C5-C6 | 103.7 |
| C5-C6-C7 | 103.6 |
| C6-C7-C8 | 104.3 |
| C7-C8-O9 | 125.9 |
| C7-C8-C4 | 108.7 |
| O9-C8-C4 | 125.4 |

**NCc1cccc(NS(=O)(=O)c2nccnn2)c1**

| bond | length (Å) |
| --- | --- |
| N1-C2 | 1.464 |
| C2-C3 | 1.509 |
| C3:C4 | 1.393 |
| C4:C5 | 1.391 |
| C5:C6 | 1.389 |
| C6:C7 | 1.393 |
| C7-N8 | 1.429 |
| N8-S9 | 1.631 |
| S9=O10 | 1.422 |
| S9=O11 | 1.419 |
| S9-C12 | 1.800 |
| C12:N13 | 1.332 |
| N13:C14 | 1.323 |
| C14:C15 | 1.396 |
| C15:N16 | 1.327 |
| N16:N17 | 1.333 |
| C7:C18 | 1.390 |
| C18:C3 | 1.394 |
| N17:C12 | 1.325 |

| angle | value (degrees) |
| --- | --- |
| N1-C2-C3 | 114.7 |
| C2-C3-C4 | 121.0 |
| C2-C3-C18 | 119.8 |
| C4-C3-C18 | 119.2 |
| C3-C4-C5 | 120.6 |
| C4-C5-C6 | 120.2 |
| C5-C6-C7 | 119.3 |
| C6-C7-N8 | 119.3 |
| C6-C7-C18 | 120.6 |
| N8-C7-C18 | 120.0 |
| C7-N8-S9 | 120.4 |
| N8-S9-O10 | 106.4 |
| N8-S9-O11 | 109.0 |
| N8-S9-C12 | 104.2 |

**O=C(O)OCC[C@@H](F)O[C@H]1CCCC[C@H]1Cl**

| bond | length (Å) |
| --- | --- |
| O1=C2 | 1.202 |
| C2-O3 | 1.339 |
| C2-O4 | 1.327 |
| O4-C5 | 1.440 |
| C5-C6 | 1.508 |
| C6-C7 | 1.507 |
| C7-F8 | 1.398 |
| C7-O9 | 1.371 |
| O9-C10 | 1.428 |
| C10-C11 | 1.524 |
| C11-C12 | 1.525 |
| C12-C13 | 1.525 |
| C13-C14 | 1.529 |
| C14-C15 | 1.517 |
| C15-Cl16 | 1.793 |
| C15-C10 | 1.520 |

| angle | value (degrees) |
| --- | --- |
| O1-C2-O3 | 125.2 |
| O1-C2-O4 | 126.5 |
| O3-C2-O4 | 108.3 |
| C2-O4-C5 | 114.3 |
| O4-C5-C6 | 106.9 |
| C5-C6-C7 | 112.8 |
| C6-C7-F8 | 108.8 |
| C6-C7-O9 | 108.6 |
| F8-C7-O9 | 109.2 |
| C7-O9-C10 | 114.9 |
| O9-C10-C11 | 109.1 |
| O9-C10-C15 | 108.7 |
| C11-C10-C15 | 109.8 |
| C10-C11-C12 | 111.3 |

**CCN1CC[C@@H](C(C)(C)CNC(=O)[C@@H]2CCNC2)[C@@H](F)C1**

| bond | length (Å) |
| --- | --- |
| C1-C2 | 1.518 |
| C2-N3 | 1.457 |
| N3-C4 | 1.454 |
| C4-C5 | 1.520 |
| C5-C6 | 1.528 |
| C6-C7 | 1.553 |
| C7-C8 | 1.530 |
| C7-C9 | 1.530 |
| C7-C10 | 1.539 |
| C10-N11 | 1.449 |
| N11-C12 | 1.358 |
| C12=O13 | 1.221 |
| C12-C14 | 1.513 |
| C14-C15 | 1.541 |
| C15-C16 | 1.534 |
| C16-N17 | 1.464 |
| N17-C18 | 1.460 |
| C6-C19 | 1.523 |
| C19-F20 | 1.398 |
| C19-C21 | 1.514 |
| C21-N3 | 1.450 |
| C18-C14 | 1.563 |

| angle | value (degrees) |
| --- | --- |
| C1-C2-N3 | 113.1 |
| C2-N3-C4 | 112.4 |
| C2-N3-C21 | 109.9 |
| C4-N3-C21 | 109.9 |
| N3-C4-C5 | 110.3 |
| C4-C5-C6 | 111.1 |
| C5-C6-C7 | 114.0 |
| C5-C6-C19 | 108.6 |
| C7-C6-C19 | 115.7 |
| C6-C7-C8 | 108.3 |
| C6-C7-C9 | 112.6 |
| C6-C7-C10 | 108.6 |
| C8-C7-C9 | 108.9 |
| C8-C7-C10 | 109.1 |